## Computed conformers of CC(C)[C@@]1(CCO)CCN(/C=N/O)C1 (isolated molecules, atoms numbered as in the SMILES, hydrogens last, machine-learned potential, ±0.4 kJ/mol)

conformer  shape                                                                                          energy above the lowest (kJ/mol)
1          C1-C2-C4-C5 -63°; C2-C4-C5-C6 174°; C4-C5-C6-O7 73°; C5-C6-O7-H26 -68°; C9-N10-C11-N12 149°    0.00
2          C1-C2-C4-C5 65°; C2-C4-C5-C6 -177°; C4-C5-C6-O7 -176°; C5-C6-O7-H26 -65°; C9-N10-C11-N12 158°  9.30
3          C1-C2-C4-C5 -54°; C2-C4-C5-C6 -51°; C4-C5-C6-O7 -56°; C5-C6-O7-H26 -67°; C9-N10-C11-N12 3°     11.16
4          C1-C2-C4-C5 179°; C2-C4-C5-C6 50°; C4-C5-C6-O7 59°; C5-C6-O7-H26 178°; C9-N10-C11-N12 -161°    11.60
5          C1-C2-C4-C5 -178°; C2-C4-C5-C6 -56°; C4-C5-C6-O7 -173°; C5-C6-O7-H26 -178°; C9-N10-C11-N12 2°  12.01